# Bond dissociation enthalpies of CP(C)(=O)c1cccc(C(F)F)c1 (calculated, gas phase, 298.15 K, ±2 kJ/mol)

| bond | radicals formed | bond dissociation enthalpy (kJ/mol) |
| --- | --- | --- |
| C-H | CP(C)(=O)c1cc[c]c(C(F)F)c1 + [H] | 473 |
| C-H | CP(C)(=O)c1c[c]cc(C(F)F)c1 + [H] | 473 |
| C-H | CP(C)(=O)c1[c]c(C(F)F)ccc1 + [H] | 469 |
| C-H | CP(C)(=O)c1[c]ccc(C(F)F)c1 + [H] | 469 |
| C-F | CP(C)(=O)c1cccc([CH]F)c1 + [F] | 449 |
| C-C | CP(C)(=O)c1c[c]ccc1 + F[CH]F | 442 |
| C-H | [CH2]P(C)(=O)c1cccc(C(F)F)c1 + [H] | 430 |
| C-P | C[P](C)=O + FC(F)c1c[c]ccc1 | 407 |
| C-H | CP(C)(=O)c1cccc([C](F)F)c1 + [H] | 392 |
| C-P | [CH3] + C[P](=O)c1cccc(C(F)F)c1 | 358 |